# Reaction thermochemistry, computed (isolated molecules, 298.15 K, ±0.017 to 0.04 eV)

reaction                                                                                                                 type                                                   ΔH (eV)  ΔG (eV)
O=C(C[N+](=O)[O-])c1cccc(CO)c1 + C#N (hydrogen cyanide) ⇌ N#CC(O)(C[N+](=O)[O-])c1cccc(CO)c1                             addition of hydrogen cyanide to the carbonyl group     -0.433   0.072
O=C(C[N+](=O)[O-])c1cccc(CO)c1 + O[N+](=O)[O-] (nitric acid) ⇌ O=C(C[N+](=O)[O-])c1cc(CO)cc([N+](=O)[O-])c1 + O (water)  nitration of the aromatic ring with nitric acid        -1.228   -1.161
O=C(C[N+](=O)[O-])c1cccc(CO)c1 + NO (hydroxylamine) ⇌ O=[N+]([O-])CC(=NO)c1cccc(CO)c1 + O (water)                        oxime formation                                        -0.503   -0.430
O=C(C[N+](=O)[O-])c1cccc(CO)c1 + [H][H] (hydrogen) ⇌ O=[N+]([O-])CC(O)c1cccc(CO)c1                                       hydrogenation of the C=O bond                          -0.773   -0.387
O=C(C[N+](=O)[O-])c1cccc(CO)c1 + 3 [H][H] (hydrogen) ⇌ NCC(=O)c1cccc(CO)c1 + 2 O (water)                                 reduction of the nitro group with hydrogen             -4.692   -4.572
O=C(C[N+](=O)[O-])c1cccc(CO)c1 + C (methane) ⇌ Cc1cccc(CO)c1 + O=CC[N+](=O)[O-]                                          exchange of groups with methane                        0.465    0.290
O=C(C[N+](=O)[O-])c1cccc(CO)c1 + ClCl (chlorine) ⇌ O=C(C[N+](=O)[O-])c1cccc(C(O)Cl)c1 + Cl (hydrogen chloride)           chlorination of a saturated carbon                     -1.415   -1.375
O=C(C[N+](=O)[O-])c1cccc(CO)c1 + CN (methylamine) ⇌ CN=C(C[N+](=O)[O-])c1cccc(CO)c1 + O (water)                          imine formation with methylamine                       -0.052   0.007
COCC(CCC=O)C1CC1 + OO (hydrogen peroxide) ⇌ COCC(CCC(=O)O)C1CC1 + O (water)                                              oxidation of the C(=O)-H group with hydrogen peroxide  -3.794   -3.767
COCC(CCC=O)C1CC1 + C#N (hydrogen cyanide) ⇌ COCC(CCC(O)C#N)C1CC1                                                         addition of hydrogen cyanide to the carbonyl group     -0.526   -0.083
COCC(CCC=O)C1CC1 + C (methane) ⇌ CC1CC1 (methylcyclopropane) + COCCCCC=O                                                 exchange of groups with methane                        0.210    0.115
COCC(CCC=O)C1CC1 + [H][H] (hydrogen) ⇌ CCCC(CCC=O)COC                                                                    opening of the three-membered ring with hydrogen       -1.462   -1.166
COCC(CCC=O)C1CC1 + NO (hydroxylamine) ⇌ COCC(CCC=NO)C1CC1 + O (water)                                                    oxime formation                                        -0.492   -0.485
COCC(CCC=O)C1CC1 + ClCl (chlorine) ⇌ COCC(CCC=O)C1(Cl)CC1 + Cl (hydrogen chloride)                                       chlorination of a saturated carbon                     -1.293   -1.257
COCC(CCC=O)C1CC1 + [H][H] (hydrogen) ⇌ COCC(CCC=O)C(C)C                                                                  opening of the three-membered ring with hydrogen       -1.463   -1.142
COCC(CCC=O)C1CC1 + CO (methanol) ⇌ COCC(CCC(O)OC)C1CC1                                                                   addition of methanol to the carbonyl group             -0.435   0.072
COCNC(=O)NCSC + OO (hydrogen peroxide) ⇌ COCNC(=O)NCS(C)=O + O (water)                                                   oxidation of the sulfur atom with hydrogen peroxide    -2.252   -2.178
COCNC(=O)NCSC + ClCl (chlorine) ⇌ COCNC(=O)NCSCCl + Cl (hydrogen chloride)                                               chlorination of a saturated carbon                     -1.096   -1.072
COCNC(=O)NCSC + ClCl (chlorine) ⇌ COC(Cl)NC(=O)NCSC + Cl (hydrogen chloride)                                             chlorination of a saturated carbon                     -1.348   -1.311
COCNC(=O)NCSC + O (water) ⇌ COCNC(=O)O + CSCN                                                                            hydrolysis of the C(=O)-N bond                         0.178    0.093
COCNC(=O)NCSC + O (water) ⇌ COCN + CSCNC(=O)O                                                                            hydrolysis of the C(=O)-N bond                         0.139    0.055
Cc1cc2ncnnc2cc1C + ClCl (chlorine) ⇌ Cc1cc2ncnnc2cc1CCl + Cl (hydrogen chloride)                                         chlorination of a saturated carbon                     -1.134   -1.110
Cc1cc2ncnnc2cc1C + ClCl (chlorine) ⇌ Cc1cc2nncnc2cc1CCl + Cl (hydrogen chloride)                                         chlorination of a saturated carbon                     -1.123   -1.099
Cc1cc2ncnnc2cc1C + O[N+](=O)[O-] (nitric acid) ⇌ Cc1cc2ncnnc2c([N+](=O)[O-])c1C + O (water)                              nitration of the aromatic ring with nitric acid        -0.962   -0.921
Cc1cc2ncnnc2cc1C + ClCl (chlorine) ⇌ Cc1cc2nncnc2c(Cl)c1C + Cl (hydrogen chloride)                                       chlorination of the aromatic ring                      -1.136   -1.127
Cc1cc2ncnnc2cc1C + ClCl (chlorine) ⇌ Cc1cc2nnc(Cl)nc2cc1C + Cl (hydrogen chloride)                                       chlorination of the aromatic ring                      -1.256   -1.234
Cc1cc2ncnnc2cc1C + O[N+](=O)[O-] (nitric acid) ⇌ Cc1cc2nncnc2c([N+](=O)[O-])c1C + O (water)                              nitration of the aromatic ring with nitric acid        -0.985   -0.944
CSN1CCN(SC)CC1 + ClCl (chlorine) ⇌ CSN1CCN(SCCl)CC1 + Cl (hydrogen chloride)                                             chlorination of a saturated carbon                     -1.181   -1.165
CSN1CCN(SC)CC1 + ClCl (chlorine) ⇌ CSN1CCN(SC)C(Cl)C1 + Cl (hydrogen chloride)                                           chlorination of a saturated carbon                     -1.435   -1.424
Nc1ccc(O)nc1 + ClCl (chlorine) ⇌ Nc1ccc(O)nc1Cl + Cl (hydrogen chloride)                                                 chlorination of the aromatic ring                      -1.385   -1.352
Nc1ccc(O)nc1 + ClCl (chlorine) ⇌ Nc1cnc(O)cc1Cl + Cl (hydrogen chloride)                                                 chlorination of the aromatic ring                      -1.303   -1.274
Nc1ccc(O)nc1 + O[N+](=O)[O-] (nitric acid) ⇌ Nc1ccc(O)nc1[N+](=O)[O-] + O (water)                                        nitration of the aromatic ring with nitric acid        -1.346   -1.269
Nc1ccc(O)nc1 + O[N+](=O)[O-] (nitric acid) ⇌ Nc1cnc(O)cc1[N+](=O)[O-] + O (water)                                        nitration of the aromatic ring with nitric acid        -1.259   -1.183
COC(=O)c1nc(Cl)cs1 + O[N+](=O)[O-] (nitric acid) ⇌ COC(=O)c1nc(Cl)c([N+](=O)[O-])s1 + O (water)                          nitration of the aromatic ring with nitric acid        -0.839   -0.779
COC(=O)c1nc(Cl)cs1 + ClCl (chlorine) ⇌ O=C(OCCl)c1nc(Cl)cs1 + Cl (hydrogen chloride)                                     chlorination of a saturated carbon                     -1.185   -1.145
COC(=O)c1nc(Cl)cs1 + O (water) ⇌ CO (methanol) + O=C(O)c1nc(Cl)cs1                                                       hydrolysis of the C(=O)-O bond                         0.173    0.134
COC(=O)c1nc(Cl)cs1 + ClCl (chlorine) ⇌ COC(=O)c1nc(Cl)c(Cl)s1 + Cl (hydrogen chloride)                                   chlorination of the aromatic ring                      -1.029   -1.008
COC(=O)c1nc(Cl)cs1 + C (methane) ⇌ COC=O (methyl formate) + Cc1nc(Cl)cs1                                                 exchange of groups with methane                        0.176    0.060
CC(=O)OC(C)CCCN + ClCl (chlorine) ⇌ CC(=O)OC(CCl)CCCN + Cl (hydrogen chloride)                                           chlorination of a saturated carbon                     -1.205   -1.148
CC(=O)OC(C)CCCN + O (water) ⇌ CC(=O)O (acetic acid) + CC(O)CCCN                                                          hydrolysis of the C(=O)-O bond                         0.052    0.049
CC(=O)OC(C)CCCN + ClCl (chlorine) ⇌ CC(=O)OC(C)CC(Cl)CN + Cl (hydrogen chloride)                                         chlorination of a saturated carbon                     -1.420   -1.356
CC(=O)OC(C)CCCN + C (methane) ⇌ CC (ethane) + CC(=O)OCCCCN                                                               exchange of groups with methane                        0.275    0.239
N#CC=CCc1ccccc1 + [H][H] (hydrogen) ⇌ N#CCCCc1ccccc1                                                                     hydrogenation of the C=C bond                          -1.260   -0.866
N#CC=CCc1ccccc1 + O[N+](=O)[O-] (nitric acid) ⇌ N#CC=CCc1ccc([N+](=O)[O-])cc1 + O (water)                                nitration of the aromatic ring with nitric acid        -1.306   -1.235
N#CC=CCc1ccccc1 + Br (hydrogen bromide) ⇌ N#CC(Br)CCc1ccccc1                                                             addition of hydrogen bromide to the C=C bond           -0.504   -0.017
N#CC=CCc1ccccc1 + BrBr (bromine) ⇌ N#CC(Br)C(Br)Cc1ccccc1                                                                addition of bromine to the C=C bond                    -0.922   -0.409
N#CC=CCc1ccccc1 + O (water) ⇌ NC(=O)C=CCc1ccccc1                                                                         addition of water to the C≡N bond                      -0.767   -0.315
N#CC=CCc1ccccc1 + C=CC=C (1,3-butadiene) ⇌ N#CC1CC=CCC1Cc1ccccc1                                                         Diels-Alder reaction with 1,3-butadiene                -1.743   -1.082
N#CC=CCc1ccccc1 + Cl (hydrogen chloride) ⇌ N#CCC(Cl)Cc1ccccc1                                                            addition of hydrogen chloride to the C=C bond          -0.619   -0.137
N#CC=CCc1ccccc1 + O (water) ⇌ N#CCC(O)Cc1ccccc1                                                                          addition of water to the C=C bond                      -0.487   0.010
C=Cc1ccncc1CN + Br (hydrogen bromide) ⇌ CC(Br)c1ccncc1CN                                                                 addition of hydrogen bromide to the C=C bond           -0.730   -0.260
C=Cc1ccncc1CN + Br (hydrogen bromide) ⇌ NCc1cnccc1CCBr                                                                   addition of hydrogen bromide to the C=C bond           -0.666   -0.195
C=Cc1ccncc1CN + O (water) ⇌ CC(O)c1ccncc1CN                                                                              addition of water to the C=C bond                      -0.549   -0.024
C=Cc1ccncc1CN + C (methane) ⇌ C=C (ethylene) + Cc1ccncc1CN                                                               exchange of groups with methane                        0.252    0.198
C=Cc1ccncc1CN + C (methane) ⇌ C=Cc1ccncc1C + CN (methylamine)                                                            exchange of groups with methane                        0.181    0.082
C=Cc1ccncc1CN + Cl (hydrogen chloride) ⇌ NCc1cnccc1CCCl                                                                  addition of hydrogen chloride to the C=C bond          -0.598   -0.144
C=Cc1ccncc1CN + C=CC=C (1,3-butadiene) ⇌ NCc1cnccc1C1CC=CCC1                                                             Diels-Alder reaction with 1,3-butadiene                -1.647   -1.006
C=Cc1ccncc1CN + ClCl (chlorine) ⇌ C=Cc1ccnc(Cl)c1CN + Cl (hydrogen chloride)                                             chlorination of the aromatic ring                      -1.317   -1.300
N=CB(O)O + [H][H] (hydrogen) ⇌ NCB(O)O                                                                                   hydrogenation of the C=N bond                          -1.056   -0.686
C=CC(N)OC=CCCl + [H][H] (hydrogen) ⇌ CCC(N)OC=CCCl                                                                       hydrogenation of the C=C bond                          -1.392   -1.036
C=CC(N)OC=CCCl + Cl (hydrogen chloride) ⇌ C=CC(N)OC(Cl)CCCl                                                              addition of hydrogen chloride to the C=C bond          -0.768   -0.297
C=CC(N)OC=CCCl + Br (hydrogen bromide) ⇌ NC(CCBr)OC=CCCl                                                                 addition of hydrogen bromide to the C=C bond           -0.754   -0.268
C=CC(N)OC=CCCl + O (water) ⇌ C=CC(N)OCC(O)CCl                                                                            addition of water to the C=C bond                      -0.390   0.103
C=CC(N)OC=CCCl + O (water) ⇌ C=CC(N)OC(O)CCCl                                                                            addition of water to the C=C bond                      -0.685   -0.199
C=CC(N)OC=CCCl + O (water) ⇌ C=CC(N)OC=CCO + Cl (hydrogen chloride)                                                      exchange of chlorine for hydroxyl                      0.256    0.275
C=CC(N)OC=CCCl + C (methane) ⇌ C=C (ethylene) + CC(N)OC=CCCl                                                             exchange of groups with methane                        0.131    0.086
C=CC(N)OC=CCCl + C=CC=C (1,3-butadiene) ⇌ C=CC(N)OC1CC=CCC1CCl                                                           Diels-Alder reaction with 1,3-butadiene                -1.709   -1.062